# Calculated conformers (gas phase, atoms numbered as in the SMILES, hydrogens last, machine-learned potential, ±0.1 kcal/mol)

## C[C@H](CCN)[C@H]1C[C@H]2[C@@H](C1)NCC[C@H]2Cl

conformer: shape | relative energy (kcal/mol)
1: C1-C2-C3-C4 58°; C2-C3-C4-N5 57°; C3-C4-N5-H24 -180°; C1-C2-C6-C7 -176° | 0.00
2: C1-C2-C3-C4 -66°; C2-C3-C4-N5 178°; C3-C4-N5-H24 -56°; C1-C2-C6-C7 -179° | 0.24
3: C1-C2-C3-C4 65°; C2-C3-C4-N5 176°; C3-C4-N5-H24 177°; C1-C2-C6-C7 66° | 1.46
4: C1-C2-C3-C4 60°; C2-C3-C4-N5 57°; C3-C4-N5-H24 -179°; C1-C2-C6-C7 64° | 1.56
5: C1-C2-C3-C4 -66°; C2-C3-C4-N5 177°; C3-C4-N5-H24 64°; C1-C2-C6-C7 -178° | 1.97

## C[C@H](CCN)[C@H]1C[C@H]2[C@@H](Cl)CCN[C@@H]2C1

1: C1-C2-C3-C4 56°; C2-C3-C4-N5 60°; C3-C4-N5-H24 173°; C1-C2-C6-C7 176°; C7 on C8 equatorial; Cl10 on C9 axial; C15 on C14 equatorial | 0.00
2: C1-C2-C3-C4 62°; C2-C3-C4-N5 175°; C3-C4-N5-H24 65°; C1-C2-C6-C7 176°; C7 on C8 equatorial; Cl10 on C9 axial; C15 on C14 equatorial | 0.29
3: C1-C2-C3-C4 174°; C2-C3-C4-N5 -173°; C3-C4-N5-H24 -61°; C1-C2-C6-C7 -66°; C7 on C8 equatorial; Cl10 on C9 axial; C15 on C14 equatorial | 0.47
4: C1-C2-C3-C4 56°; C2-C3-C4-N5 56°; C3-C4-N5-H24 -180°; C1-C2-C6-C7 176°; C7 on C8 equatorial; Cl10 on C9 axial; C15 on C14 equatorial | 0.63
5: C1-C2-C3-C4 62°; C2-C3-C4-N5 174°; C3-C4-N5-H24 179°; C1-C2-C6-C7 -68°; C7 on C8 equatorial; Cl10 on C9 axial; C15 on C14 equatorial | 1.35

## C[C@H](CCN)[C@H]1C[C@@H]2[C@@H](Cl)CCN[C@@H]2C1

1: C1-C2-C3-C4 59°; C2-C3-C4-N5 60°; C3-C4-N5-H24 -69°; C1-C2-C6-C7 -173°; C7 on C8 axial; Cl10 on C9 axial; C15 on C14 equatorial | 0.00
2: C1-C2-C3-C4 -65°; C2-C3-C4-N5 176°; C3-C4-N5-H24 179°; C1-C2-C6-C7 -177°; C7 on C8 axial; Cl10 on C9 axial; C15 on C14 equatorial | 0.77
3: C1-C2-C3-C4 175°; C2-C3-C4-N5 -173°; C3-C4-N5-H24 57°; C1-C2-C6-C7 -57°; C7 on C8 axial; Cl10 on C9 axial; C15 on C14 equatorial | 0.80
4: C1-C2-C3-C4 74°; C2-C3-C4-N5 178°; C3-C4-N5-H24 59°; C1-C2-C6-C7 73°; C7 on C8 axial; Cl10 on C9 axial; C15 on C14 equatorial | 1.01
5: C1-C2-C3-C4 58°; C2-C3-C4-N5 59°; C3-C4-N5-H24 -62°; C1-C2-C6-C7 178°; C7 on C8 equatorial; Cl10 on C9 equatorial; C15 on C14 axial | 1.60

## N#CC/C(O)=C/C(=O)Cc1ccc(N)cc1

1: C2-C3-C4-O5 180°; C3-C4-O5-H19 -180°; C4-C6-C7-O8 0°; C6-C7-C9-C10 -65°; C7-C9-C10-C11 -67°; hydrogen bond O5-H···O8 1.65 Å | 0.00
2: C2-C3-C4-O5 178°; C3-C4-O5-H19 180°; C4-C6-C7-O8 0°; C6-C7-C9-C10 -71°; C7-C9-C10-C11 -69°; hydrogen bond O5-H···O8 1.65 Å | 0.06
3: C2-C3-C4-O5 176°; C3-C4-O5-H19 180°; C4-C6-C7-O8 -1°; C6-C7-C9-C10 -74°; C7-C9-C10-C11 103°; hydrogen bond O5-H···O8 1.65 Å | 0.10
4: C2-C3-C4-O5 180°; C3-C4-O5-H19 180°; C4-C6-C7-O8 -1°; C6-C7-C9-C10 -175°; C7-C9-C10-C11 89°; hydrogen bond O5-H···O8 1.65 Å | 1.54
5: C2-C3-C4-O5 -66°; C3-C4-O5-H19 180°; C4-C6-C7-O8 0°; C6-C7-C9-C10 -53°; C7-C9-C10-C11 -62°; hydrogen bond O5-H···O8 1.66 Å | 1.89